Computed geometry (isolated molecules, Å, at the energy minimum):

**C[C@@]1(CN)O[C@H](Cl)O[C@@H]1OC1CNC1, C8H15ClN2O3**

Rotational constants (GHz): 0.819, 0.500, 0.389

29
C[C@@]1(CN)O[C@H](Cl)O[C@@H]1OC1CNC1 C8H15ClN2O3
C -1.557 -1.914 -1.815
C -0.691 -1.552 -0.629
C -1.438 -1.656 0.697
N -2.569 -0.736 0.730
O 0.408 -2.492 -0.589
C 1.585 -1.804 -0.616
Cl 2.285 -1.648 1.078
O 1.356 -0.565 -1.169
C 0.017 -0.201 -0.848
O -0.053 0.595 0.286
C 0.507 1.876 0.097
C 2.025 2.058 0.257
N 1.730 3.306 1.008
C 0.364 2.807 1.299
H -1.881 -2.950 -1.725
H -0.994 -1.804 -2.741
H -2.435 -1.272 -1.838
H -1.813 -2.678 0.759
H -0.720 -1.514 1.507
H -3.242 -1.035 1.421
H -2.244 0.182 1.000
H 2.350 -2.335 -1.167
H -0.360 0.344 -1.716
H 0.131 2.318 -0.829
H 2.625 2.192 -0.640
H 2.433 1.251 0.868
H 2.306 3.449 1.825
H 0.292 2.213 2.214
H -0.417 3.564 1.278

**COC[C@@H]1CC[C@@H]2C[C@@H](Cl)[C@@]2(Br)N1, C9H15BrClNO**

Rotational constants (GHz): 0.721, 0.403, 0.362

28
COC[C@@H]1CC[C@@H]2C[C@@H](Cl)[C@@]2(Br)N1 C9H15BrClNO
C -2.924 2.276 -0.920
O -1.537 2.043 -1.032
C -1.257 0.712 -1.402
C 0.243 0.498 -1.253
C 0.625 -0.965 -1.563
C 0.521 -1.966 -0.393
C 1.300 -1.290 0.705
C 1.556 -1.541 2.211
C 1.526 0.011 2.387
Cl 3.148 0.733 2.225
C 0.738 0.065 1.059
Br -1.228 -0.229 1.864
N 0.735 0.984 0.052
H -3.430 2.102 -1.874
H -3.364 1.626 -0.159
H -3.057 3.314 -0.629
H -1.537 0.540 -2.449
H -1.820 0.018 -0.773
H 0.726 1.130 -2.000
H 0.007 -1.288 -2.403
H 1.659 -0.977 -1.913
H -0.512 -2.134 -0.090
H 0.950 -2.920 -0.697
H 2.287 -1.049 0.296
H 2.496 -2.018 2.469
H 0.727 -2.006 2.736
H 1.069 0.438 3.270
H 0.353 1.893 0.274